# Computed electron affinities of radicals (gas phase, 298.15 K, machine-learned potential, ±0.03 eV)

| radical | anion | electron affinity (eV) |
| --- | --- | --- |
| O=C(OC1(C(=O)[N]c2csnn2)CCCCCC1)c1ccccc1 | O=C(OC1(C(=O)[N-]c2csnn2)CCCCCC1)c1ccccc1 | 3.321 |